Calculated electron affinities of radicals (isolated molecules, 298.15 K, from a machine-learned potential, ±0.5 kcal/mol):

radical	anion	electron affinity (kcal/mol)
COC1=CC=C(Br)[N]1	COc1ccc(Br)[n-]1	47.7